Calculated bonds broken and formed (isolated molecules, 298.15 K, bond dissociation enthalpies in kJ/mol, machine-learned potential, ±2 kJ/mol)

CCC=Cc1ncsn1 + chlorine, ClCl -> CCC=CCl + Clc1ncsn1; broken C-C in CCC=Cc1ncsn1 508.7, Cl-Cl in chlorine, ClCl 242.0; formed C-Cl in CCC=CCl 401.2, C-Cl in Clc1ncsn1 400.0; ΔH 750.7 - 801.2 = -50.5 kJ/mol